Conformers (computed, isolated molecules, atoms numbered as in the SMILES, hydrogens last, ±0.1 kcal/mol):

C#Cc1ccc2cccc(OC(C)=O)c2c1:

| conformer | shape | relative energy (kcal/mol) |
| --- | --- | --- |
| 1 | C9-C10-O11-C12 82°; C10-O11-C12-C13 179° | 0.00 |
| 2 | C9-C10-O11-C12 96°; C10-O11-C12-C13 -3° | 3.14 |

NN[C@@H]1[C@@H]2NCN(C(F)(F)F)[C@H]2S[C@H]1NC[C@@H]1C[C@@H]2CCC[C@@H]12:

| conformer | shape | relative energy (kcal/mol) |
| --- | --- | --- |
| 1 | H24-N1-N2-C3 163°; N1-N2-C3-C4 -66°; C6-N7-C8-F9 60°; S13-C14-N15-C16 -58°; C14-N15-C16-C17 -56° | 0.00 |
| 2 | H24-N1-N2-C3 89°; N1-N2-C3-C4 -170°; C6-N7-C8-F9 -62°; S13-C14-N15-C16 -65°; C14-N15-C16-C17 -173° | 1.92 |
| 3 | H24-N1-N2-C3 -37°; N1-N2-C3-C4 -78°; C6-N7-C8-F9 179°; S13-C14-N15-C16 -151°; C14-N15-C16-C17 174° | 2.37 |
| 4 | H24-N1-N2-C3 87°; N1-N2-C3-C4 -170°; C6-N7-C8-F9 177°; S13-C14-N15-C16 -168°; C14-N15-C16-C17 176° | 2.90 |

CNc1cc(B(O)O)c(/N=C/[C@@]23CCC[C@@H]2CCN3)cn1:

| conformer | shape | relative energy (kcal/mol) |
| --- | --- | --- |
| 1 | C1-N2-C3-C4 18°; C4-C5-B6-O7 -4°; C5-B6-O7-H27 179°; C5-B6-O8-H28 0°; C5-C9-N10-C11 -143°; hydrogen bond O8-H···N10 1.88 Å; hydrogen bond N19-H···N10 2.23 Å | 0.00 |
| 2 | C1-N2-C3-C4 -16°; C4-C5-B6-O7 3°; C5-B6-O7-H27 -179°; C5-B6-O8-H28 -1°; C5-C9-N10-C11 149°; hydrogen bond O8-H···N10 1.91 Å | 2.58 |
| 3 | C1-N2-C3-C4 169°; C4-C5-B6-O7 -10°; C5-B6-O7-H27 -3°; C5-B6-O8-H28 2°; C5-C9-N10-C11 -140°; hydrogen bond O8-H···N10 1.88 Å; hydrogen bond N19-H···N10 2.23 Å | 3.72 |
| 4 | C1-N2-C3-C4 17°; C4-C5-B6-O7 12°; C5-B6-O7-H27 3°; C5-B6-O8-H28 -3°; C5-C9-N10-C11 140°; hydrogen bond O8-H···N10 1.87 Å | 4.29 |
| 5 | C1-N2-C3-C4 168°; C4-C5-B6-O7 12°; C5-B6-O7-H27 4°; C5-B6-O8-H28 -3°; C5-C9-N10-C11 143°; hydrogen bond O8-H···N10 1.86 Å | 4.99 |